# Geometry of CC[C@@H]1C[C@H](NN)C[C@@H](CO)O1, C8H18N2O2 (calculated, isolated molecules, Å, at the energy minimum)

Rotational constants (GHz): 1.300, 0.620, 0.459

30
C8H18N2O2
C -0.719 1.108 1.948
H -0.106 -1.967 -1.241
H 0.565 -0.489 -1.942
C 0.043 -0.900 -1.071
N -2.093 -0.425 -2.112
H -1.513 1.821 2.170
H -4.025 -0.366 -2.547
O 1.099 0.708 0.404
H -1.599 -0.020 -2.902
C -1.071 1.262 -0.570
C 0.911 -0.686 0.157
H 1.078 0.909 2.582
O 0.251 1.213 2.970
C -1.301 -0.211 -0.908
H 2.791 -0.806 -0.826
H 0.226 2.483 0.640
H 3.300 -0.106 1.516
H -3.399 1.125 -2.305
C -0.109 1.446 0.596
N -3.388 0.167 -1.973
H -0.643 1.753 -1.450
C 3.131 -1.155 1.277
H 4.101 -1.633 1.156
H 2.632 -1.622 2.128
H -1.165 0.108 1.943
H -2.019 1.751 -0.339
H 0.414 -1.142 1.025
H -1.857 -0.689 -0.098
H 2.172 -2.346 -0.244
C 2.292 -1.292 0.015